Conformers of CCOB(O)/C=C(/COc1ccc(S)nn1)Oc1conn1 (computed, isolated molecules, atoms numbered as in the SMILES, hydrogens last, machine-learned potential, ±0.4 kJ/mol):

| conformer | shape | energy above the lowest (kJ/mol) |
| --- | --- | --- |
| 1 | C1-C2-O3-B4 -82°; C2-O3-B4-O5 170°; O3-B4-O5-H28 -177°; O3-B4-C6-C7 140°; C6-C7-C8-O9 105° | 0.00 |
| 2 | C1-C2-O3-B4 -136°; C2-O3-B4-O5 173°; O3-B4-O5-H28 -2°; O3-B4-C6-C7 114°; C6-C7-C8-O9 -115° | 4.07 |
| 3 | C1-C2-O3-B4 -180°; C2-O3-B4-O5 -180°; O3-B4-O5-H28 -180°; O3-B4-C6-C7 -179°; C6-C7-C8-O9 31° | 4.38 |
| 4 | C1-C2-O3-B4 -175°; C2-O3-B4-O5 179°; O3-B4-O5-H28 -180°; O3-B4-C6-C7 170°; C6-C7-C8-O9 79° | 11.66 |